**Conformers (calculated, isolated molecules, atoms numbered as in the SMILES, hydrogens last, machine-learned potential, ±0.4 kJ/mol)**

O=C(O)C/C=C\C(=O)OCCCl:

conformer: shape | energy above the lowest (kJ/mol)
1: O1-C2-O3-H13 0°; O1-C2-C4-C5 2°; C2-C4-C5-C6 179°; C5-C6-C7-O8 1°; C6-C7-O9-C10 -178° | 0.00
2: O1-C2-O3-H13 0°; O1-C2-C4-C5 -1°; C2-C4-C5-C6 -179°; C5-C6-C7-O8 0°; C6-C7-O9-C10 180° | 0.47
3: O1-C2-O3-H13 179°; O1-C2-C4-C5 -101°; C2-C4-C5-C6 -93°; C5-C6-C7-O8 20°; C6-C7-O9-C10 -179°; hydrogen bond O3-H···O8 1.79 Å | 2.09
4: O1-C2-O3-H13 1°; O1-C2-C4-C5 1°; C2-C4-C5-C6 -63°; C5-C6-C7-O8 -19°; C6-C7-O9-C10 -176° | 3.38
5: O1-C2-O3-H13 180°; O1-C2-C4-C5 -101°; C2-C4-C5-C6 -93°; C5-C6-C7-O8 19°; C6-C7-O9-C10 -174°; hydrogen bond O3-H···O8 1.79 Å | 4.25

O=C(O)C/C=C/C(=O)OC[N+](=O)[O-]:

1: O1-C2-O3-H14 0°; O1-C2-C4-C5 7°; C2-C4-C5-C6 128°; C5-C6-C7-O8 -3°; C6-C7-O9-C10 176° | 0.00
2: O1-C2-O3-H14 0°; O1-C2-C4-C5 -5°; C2-C4-C5-C6 -131°; C5-C6-C7-O8 177°; C6-C7-O9-C10 175° | 0.51
3: O1-C2-O3-H14 0°; O1-C2-C4-C5 -10°; C2-C4-C5-C6 -133°; C5-C6-C7-O8 3°; C6-C7-O9-C10 176° | 1.05
4: O1-C2-O3-H14 -1°; O1-C2-C4-C5 -13°; C2-C4-C5-C6 -8°; C5-C6-C7-O8 -5°; C6-C7-O9-C10 -176° | 2.93